Vibrations, calculated (gas phase, harmonic)

c1cc2nc(/N=N/[C@H]3C[C@H]4CNC[C@@H]43)nnc2cn1, C12H13N7

Vibrational wavenumbers, cm⁻¹: 18, 38, 42, 75, 105, 140, 170, 180, 242, 278, 305, 315, 342, 396, 430, 472, 477, 503, 535, 547, 559, 596, 624, 641, 675, 719, 746, 799, 805, 842, 848, 851, 885, 895, 937, 949, 958, 958, 992, 996, 1005, 1019, 1041, 1057, 1077, 1096, 1100, 1138, 1146, 1179, 1193, 1214, 1222, 1233, 1253, 1258, 1268, 1288, 1298, 1304, 1330, 1342, 1350, 1370, 1410, 1414, 1431, 1440, 1441, 1496, 1517, 1523, 1529, 1550, 1590, 1607, 1644, 3019, 3026, 3036, 3049, 3077, 3080, 3099, 3108, 3150, 3180, 3194, 3219, 3569
Zero-point energy: 158.8 kcal/mol
Entropy at 298.15 K (vibrations below 60 cm^-1 counted as 60): 514.1 J/(mol K)
Rotational constants (GHz): 1.163, 0.143, 0.132

O=C([SiH3])C(=O)[SiH3], C2H6O2Si2

Vibrational wavenumbers, cm⁻¹: 50, 104, 113, 128, 191, 246, 358, 379, 413, 528, 562, 604, 685, 770, 787, 912, 916, 947, 949, 960, 961, 1178, 1683, 1705, 2271, 2272, 2284, 2284, 2290, 2290
Zero-point energy: 42.6 kcal/mol
Entropy at 298.15 K (vibrations below 60 cm^-1 counted as 60): 382.3 J/(mol K)
Rotational constants (GHz): 4.548, 1.330, 1.055